Geometry, calculated (isolated molecules, Å, at the energy minimum)

**C[C@H](CCCN)Cc1ccccc1, C12H19N**

32
C12H19N
N -4.2638 0.2692 -1.7460
H 2.5201 -3.7030 0.9939
H 2.7500 0.9405 -0.1903
H -0.8874 1.6706 0.2192
H 1.5655 -3.6202 3.2771
H -0.7732 -0.0729 0.3632
H 1.5729 1.7146 0.8571
H 0.8965 -0.1072 -1.4815
H -3.3854 1.2807 -0.1644
H -4.2998 1.0714 -2.3619
C 1.1336 -1.5189 3.1754
H -1.5539 -0.2964 -2.0226
H 0.7188 -1.4727 4.1727
C 1.6077 -2.7248 2.6736
H -4.1037 -0.5362 -2.3375
H 2.6210 -1.6597 -0.3799
C 0.9414 2.0096 -1.8071
C -1.7792 0.5819 -1.4087
C 1.7207 -0.4005 1.1067
C 2.1423 -2.7705 1.3896
H 0.7415 2.9351 -1.2625
C -3.1653 0.4180 -0.7965
H 1.9708 2.0483 -2.1639
C -0.6986 0.7527 -0.3496
C 2.1985 -1.6175 0.6165
C 0.7251 0.8051 -0.8993
H -3.1708 -0.4535 -0.1391
H 0.2884 1.9856 -2.6778
H 0.8184 0.5685 2.7906
C 1.1905 -0.3681 2.3952
H -1.7952 1.4412 -2.0838
C 1.7525 0.8289 0.2415

Rotational constants (GHz): 1.102, 0.389, 0.326

**COC(=O)CC[C@H](Br)S(C)(=O)=O, C6H11BrO4S**

23
C6H11BrO4S
H 0.7106 0.3957 -0.7148
C -0.9276 -0.6406 1.3537
C 0.5513 -3.9909 1.1494
H -1.8800 -1.0014 1.7412
H 1.7521 2.1842 -2.3714
C -0.1985 -1.8163 0.7596
O -1.0214 1.7136 -2.4198
O -0.1424 -2.8322 1.6295
H 1.5862 -3.7447 0.9280
O 0.2834 -1.8600 -0.3455
H -0.3567 -0.2994 2.2182
H 0.9080 3.7067 -2.7599
H -1.7304 0.1250 -0.4899
Br 1.2159 1.8636 1.2250
C 0.1037 1.1203 -0.1800
H -1.7597 1.2696 0.8514
H 0.4920 -4.7166 1.9516
S -0.3577 2.4046 -1.3525
H 1.7138 3.5249 -1.1734
H 0.0738 -4.3698 0.2501
O -1.0282 3.4577 -0.6532
C -1.1671 0.4922 0.3691
C 1.1789 3.0137 -1.9665

Rotational constants (GHz): 0.945, 0.358, 0.299

**C[Si](C)(C)[C@H](Cl)c1ccccc1, C10H15ClSi**

27
C10H15ClSi
H -1.2164 -4.4702 -0.7456
H 0.7829 3.7723 1.4008
C -0.9357 -1.1635 -1.4496
C -1.6054 1.8168 0.2610
C 0.4801 0.5733 2.1315
C 1.0276 -1.9660 -0.3211
H 1.0234 3.6849 -0.3464
H -0.0554 -0.3765 2.1135
H 1.9967 0.3898 -0.7473
C -0.7862 -3.4800 -0.7898
H 0.1213 1.1476 2.9873
H -2.4638 -2.6182 -1.8149
Si 0.2113 1.5275 0.5502
H -2.0007 2.4880 1.0254
H -1.4788 -0.3609 -1.9293
C 0.9155 0.4657 -0.8656
C -1.4862 -2.4382 -1.3900
Cl 0.6760 1.3576 -2.4170
C 0.4749 -3.2404 -0.2570
C 0.3272 -0.9130 -0.9112
H -2.1703 0.8856 0.3076
H 1.0334 -4.0448 0.2005
C 1.1450 3.1395 0.5891
H 2.0141 -1.7864 0.0876
H -1.7799 2.2760 -0.7122
H 1.5376 0.3601 2.2957
H 2.2117 2.9734 0.7469

Rotational constants (GHz): 1.075, 0.506, 0.438

**CN(C)C[C@H](O)CCO, C6H15NO2**

24
C6H15NO2
H 1.2501 -2.5696 -0.0172
H -0.7275 2.8229 -0.9820
H -1.4127 -2.1360 2.3566
H -1.6784 -0.4259 2.0271
H 0.2356 -3.3581 1.1955
N -0.2085 -1.3493 0.8462
H 0.7502 2.5262 -0.0750
C -0.9180 -1.1993 2.1078
H -1.2237 1.2242 0.6980
H 0.9871 0.3611 1.2772
O -1.3941 0.1751 -1.0657
H 1.4788 0.9687 -1.9710
H -0.2373 -0.9346 2.9300
C 0.7536 -2.4349 0.9414
O -0.1369 1.5054 -3.1504
C -0.5867 0.8675 -0.1190
C 0.7612 1.7874 -2.0963
C 0.0471 2.0809 -0.7843
H -0.7609 0.8611 -2.7980
H 1.5183 -2.2461 1.7084
C 0.4405 -0.1066 0.4442
H -1.4284 -0.7349 -0.7358
H 1.1612 -0.3503 -0.3366
H 1.3294 2.6650 -2.4011

Rotational constants (GHz): 3.173, 0.798, 0.773

**O/N=C/[C@H]1C[C@H]2CNCC[C@H]2CO1, C9H16N2O2**

29
C9H16N2O2
H 0.1127 1.0501 -2.8774
H -2.2453 1.4427 -0.0055
H -2.1494 0.9932 -1.7202
N 2.6509 0.7456 -0.5903
C 1.9236 1.3134 0.5365
C -0.2308 1.3102 -0.7663
H 0.7210 -1.1576 0.2738
H -0.2248 2.4002 -0.8841
H -1.2565 -2.9885 0.3313
H 2.1214 2.1642 -1.9956
O -2.2329 -4.0257 2.2247
C 0.5436 0.7030 -1.9347
C 0.4314 0.9730 0.5764
O -1.8070 -0.5220 -0.4433
H 2.5824 0.6068 -2.6640
H -2.6790 -4.1646 3.0626
H -0.0362 1.5935 1.3499
N -2.1221 -2.6302 2.1677
H -1.8598 -0.2376 1.6031
H 2.7073 -0.2605 -0.4949
H 2.4071 0.9916 1.4603
C 0.1781 -0.4873 0.9453
C 2.0198 1.0829 -1.8614
C -1.5658 -2.2672 1.0839
H 2.0328 2.4003 0.4763
H 0.4412 -0.3843 -1.9219
H 0.5272 -0.6866 1.9606
C -1.3083 -0.8172 0.8526
C -1.6826 0.8587 -0.7453

Rotational constants (GHz): 1.652, 0.424, 0.385